Computed reaction enthalpies from bond strengths (gas phase, 298.15 K, bond dissociation enthalpies in kJ/mol, machine-learned potential, ±2 kJ/mol)

O=C(O)CCc1cccc(F)c1 + N (ammonia) -> Nc1cccc(CCC(=O)O)c1 + F (hydrogen fluoride); broken C-F in O=C(O)CCc1cccc(F)c1 529, N-H in N (ammonia) 449; formed C-N in Nc1cccc(CCC(=O)O)c1 436, F-H in F (hydrogen fluoride) 570; ΔH 978 - 1006 = -28 kJ/mol